**Calculated tautomeric equilibria (isolated molecules, 298.15 K, ±1.4 to 4 kJ/mol)**

tautomer A: tautomer B, ΔH (A to B) (kJ/mol), ΔG (A to B) (kJ/mol)
- CN1N=C(CN)C(=S)C1C(C)(C)C: Cn1nc(CN)c(S)c1C(C)(C)C, -67, -67
- Cn1nc(O)c2c1C(S(C)(=O)=O)CC(CN=O)C2: Cn1nc(O)c2c1C(S(C)(=O)=O)CC(C=NO)C2, -63, -58
- Cn1[nH]c(=O)c2c1C(S(C)(=O)=O)CC(C=NO)C2: Cn1nc(O)c2c1C(S(C)(=O)=O)CC(C=NO)C2, -25, -24
- Cn1[nH]c(=O)c2c1C(S(C)(=O)=O)CC(CN=O)C2: Cn1nc(O)c2c1C(S(C)(=O)=O)CC(C=NO)C2, -93, -91
- CN1NN=C(N=N)N1: Cn1nnc(NN)n1, -202, -205
- Cn1nnc(=NN)[nH]1: Cn1nnc(NN)n1, -121, -123
- CN1N=C(N=N)NN1: Cn1nnc(NN)n1, -214, -218
- Cn1nnc(=NS(=O)(=O)C2CSC3OCNC3C2)[nH]1: Cn1nnc(NS(=O)(=O)C2CSC3OCNC3C2)n1, -99, -100
- Cn1[nH]nnc1=S: Cn1nnnc1S, -85, -87
- Cn1nn[nH]c1=S: Cn1nnnc1S, 22, 19
- FC(F)(CCC1CCCC2CCCC21)c1nn[nH]n1: FC(F)(CCC1CCCC2CCCC21)c1nnn[nH]1, 0, 3
- FC(F)(F)C1CNCC1CN=c1cc[nH]cc1: FC(F)(F)C1CNCC1CNc1ccncc1, -56, -55
- FC(F)(F)CN=c1[nH]cc[nH]1: FC(F)(F)CNc1ncc[nH]1, -31, -32
- FC(F)(F)Cc1cnc[nH]c1=S: FC(F)(F)Cc1cncnc1S, 2, 1
- FC(F)(F)Cc1c[nH]cnc1=S: FC(F)(F)Cc1cncnc1S, -36, -37
- FC(F)(F)C=C1NC=NS1: FC(F)(F)Cc1ncns1, -70, -70
- FC(F)(F)C=C1N=CNS1: FC(F)(F)Cc1ncns1, -102, -102
- FC(F)(F)OC1CC(Br)C(C(F)(F)F)c2c(OCN3CC3)n[nH]c21: FC(F)(F)OC1CC(Br)C(C(F)(F)F)c2c1n[nH]c2OCN1CC1, 3, 4